Geometry (calculated, gas phase, Å, at the energy minimum):

18
C7H10S
H 0.9132 -0.2112 1.8067
H -2.1500 1.1997 -1.1233
C 1.6358 -0.6393 -0.6746
C 1.6962 -1.8234 -1.2231
C 1.4929 0.5309 -0.1064
H 1.4591 1.4618 1.8132
H -0.6296 2.1094 0.5376
C 0.8791 0.7273 1.2528
C -2.1873 0.2887 -0.5400
H -2.8288 -0.5048 -0.8968
C -0.5774 1.2067 1.1497
S 0.3897 -2.5715 -2.1503
H 1.7759 1.4220 -0.6589
H -0.5099 -1.6098 -1.9087
H -1.5366 -0.7749 1.1343
H -0.9215 1.4744 2.1516
H 2.5789 -2.4440 -1.1451
C -1.4796 0.1578 0.5813

Structure: C=CCCC=C=CS